## Electron affinities of radicals, calculated (gas phase, 298.15 K, ±0.02 eV)

| radical | anion | electron affinity (eV) |
| --- | --- | --- |
| [O]C(=O)c1nc(F)cs1 | O=C([O-])c1nc(F)cs1 | 4.176 |
| NCSC(=O)[CH]Br | NCSC(=O)[CH-]Br | 2.358 |
| [O]C(=O)C1NCC1Cl | O=C([O-])C1NCC1Cl | 3.984 |